# Reaction thermochemistry, calculated (isolated molecules, 298.15 K, ±0.8 kcal/mol)

reaction: type, ΔH (kcal/mol), ΔG (kcal/mol)
- CC(C)(C)c1ccc2ccc(N)cc2n1 + methane (C) → ethane (CC) + CC(C)c1ccc2ccc(N)cc2n1: exchange of groups with methane, 4.0, 2.3
- CC(C)(C)c1ccc2ccc(N)cc2n1 + methane (C) → isobutane (CC(C)C) + Cc1ccc2ccc(N)cc2n1: exchange of groups with methane, 3.6, 0.7